Conformers of CS(=O)(=O)CC#CCN (calculated, gas phase, atoms numbered as in the SMILES, hydrogens last, ±0.1 kcal/mol)

conformer	shape	relative energy (kcal/mol)
1	C1-S2-C5-C6 -60°; C7-C8-N9-H17 -59°	0.00
2	C1-S2-C5-C6 57°; C7-C8-N9-H17 58°	0.35
3	C1-S2-C5-C6 57°; C7-C8-N9-H17 62°	0.70
4	C1-S2-C5-C6 57°; C7-C8-N9-H17 -179°	1.08
5	C1-S2-C5-C6 180°; C7-C8-N9-H17 -58°	1.72